Computed reaction enthalpies from bond strengths (isolated molecules, 298.15 K, bond dissociation enthalpies in kcal/mol, ±0.4 kcal/mol)

O=CCCl + F -> O=CC(F)Cl + [H][H]; broken C-H in O=CCCl 88.5, F-H in F 136.3; formed C-F in O=CC(F)Cl 99.0, H-H in [H][H] 104.1; ΔH 224.8 - 203.1 = 21.7 kcal/mol

O=CC(CO)CCO + F -> OCF + CC(C=O)CO; broken C-C in O=CC(CO)CCO 87.9, F-H in F 136.3; formed C-F in OCF 116.6, C-H in CC(C=O)CO 101.5; ΔH 224.2 - 218.1 = 6.1 kcal/mol

CC=CCF + CCl -> CC=CC(C)F + Cl; broken C-H in CC=CCF 84.7, C-Cl in CCl 83.6; formed C-C in CC=CC(C)F 77.4, H-Cl in Cl 103.0; ΔH 168.3 - 180.4 = -12.1 kcal/mol